## Proton affinities (computed, isolated molecules, 298.15 K, from a machine-learned potential, ±0.02 eV)

### CC(C)c1c[nH]nn1

ion formed,atom,proton affinity (eV)
CC(C)c1c[nH]n[nH+]1,N,9.560
CC(C)c1c[nH][nH+]n1,N,8.979

### CSCC=CC(=O)CC(C)C

ion formed,atom,proton affinity (eV)
CSCC=CC(=[OH+])CC(C)C,O,9.163
C[SH+]CC=CC(=O)CC(C)C,S,8.825

### CS(=O)(=O)COC(=O)C(O)c1ccccc1

ion formed,atom,proton affinity (eV)
CS(=O)(=O)COC(=[OH+])C(O)c1ccccc1,O,8.623
CS(=O)(=O)COC(=O)C([OH2+])c1ccccc1,O,8.588
CS(=O)(=[OH+])COC(=O)C(O)c1ccccc1,O,8.462

### Oc1cncnn1

ion formed,atom,proton affinity (eV)
Oc1cnc[nH+]n1,N,9.018
Oc1cncn[nH+]1,N,8.807
Oc1c[nH+]cnn1,N,8.598
[OH2+]c1cncnn1,O,6.831

### CC(C[N+](=O)[O-])S(C)(=O)=O

ion formed,atom,proton affinity (eV)
CC(C[N+](=O)[O-])S(C)(=O)=[OH+],O,8.478

### C#CCC1C(=O)OCC1c1cccs1

ion formed,atom,proton affinity (eV)
C#CCC1C(=[OH+])OCC1c1cccs1,O,8.941
C#CCC1C(=O)[OH+]CC1c1cccs1,O,7.975